# Bond lengths and angles (computed, isolated molecules, atoms numbered as in the SMILES, hydrogens last)

## CNc1nn[nH]c1C(=O)O

bond,length (Å)
C1-N2,1.449
N2-C3,1.353
C3:N4,1.360
N4:N5,1.315
N5:N6,1.319
N6:C7,1.364
C7-C8,1.436
C8=O9,1.211
C8-O10,1.352
C7:C3,1.388

angle,value (degrees)
C1-N2-C3,120.0
N2-C3-N4,123.2
N2-C3-C7,128.4
N4-C3-C7,108.4
C3-N4-N5,108.6
N4-N5-N6,108.1
N5-N6-C7,111.6
N6-C7-C8,127.4
N6-C7-C3,103.3
C8-C7-C3,129.3
C7-C8-O9,123.8
C7-C8-O10,113.0
O9-C8-O10,123.2

## CNc1nn[nH]c1/C=N/O

bond,length (Å)
C1-N2,1.451
N2-C3,1.364
C3:N4,1.357
N4:N5,1.313
N5:N6,1.327
N6:C7,1.363
C7-C8,1.432
C8=N9,1.284
N9-O10,1.399
C7:C3,1.389

angle,value (degrees)
C1-N2-C3,118.7
N2-C3-N4,123.0
N2-C3-C7,128.1
N4-C3-C7,108.8
C3-N4-N5,108.8
N4-N5-N6,107.5
N5-N6-C7,112.0
N6-C7-C8,125.4
N6-C7-C3,102.8
C8-C7-C3,131.8
C7-C8-N9,119.1
C8-N9-O10,110.0

## CNc1nn[nH]n1

bond,length (Å)
C1-N2,1.451
N2-C3,1.364
C3:N4,1.359
N4:N5,1.310
N5:N6,1.310
N6:N7,1.334
N7:C3,1.329

angle,value (degrees)
C1-N2-C3,118.0
N2-C3-N4,122.8
N2-C3-N7,124.3
N4-C3-N7,112.9
C3-N4-N5,105.8
N4-N5-N6,106.0
N5-N6-N7,115.2
N6-N7-C3,100.1

## CNc1nnc(C(=O)Nc2nc(C)cnc2/C=N\O)c2[nH]nnc12

bond,length (Å)
C1-N2,1.447
N2-C3,1.342
C3:N4,1.338
N4:N5,1.346
N5:C6,1.316
C6-C7,1.487
C7=O8,1.219
C7-N9,1.360
N9-C10,1.392
C10:N11,1.327
N11:C12,1.333
C12-C13,1.495
C12:C14,1.394
C14:N15,1.328
N15:C16,1.335
C16-C17,1.478
C17=N18,1.278
N18-O19,1.401
C6:C20,1.407
C20:N21,1.346
N21:N22,1.350
N22:N23,1.298
N23:C24,1.369
C24:C3,1.417
C16:C10,1.408
C24:C20,1.375

angle,value (degrees)
C1-N2-C3,122.5
N2-C3-N4,118.6
N2-C3-C24,121.2
N4-C3-C24,120.2
C3-N4-N5,120.2
N4-N5-C6,122.8
N5-C6-C7,120.9
N5-C6-C20,119.3
C7-C6-C20,119.8
C6-C7-O8,119.4
C6-C7-N9,113.5
O8-C7-N9,127.1
C7-N9-C10,126.1
N9-C10-N11,117.8